## Reaction enthalpies from bond strengths, computed (isolated molecules, 298.15 K, bond dissociation enthalpies in kJ/mol, ±2 kJ/mol)

CC(OO)C(F)(F)F + C (methane) → CC(C)C(F)(F)F + OO (hydrogen peroxide)
Broken: C-O in CC(OO)C(F)(F)F 290, C-H in C (methane) 438
Formed: C-C in CC(C)C(F)(F)F 381, O-H in OO (hydrogen peroxide) 364
ΔH = 728 - 745 = -17 kJ/mol